Calculated conformers of NC(=O)[C@@H]1CN1c1ccc(C(F)(F)F)cc1 (isolated molecules, atoms numbered as in the SMILES, hydrogens last, ±0.1 kcal/mol)

conformer: shape, energy above the lowest (kcal/mol)
1: H17-N1-C2-O3 -6°; N1-C2-C4-C5 60°; C5-N6-C7-C8 130°; C9-C10-C11-F12 90°, 0.00
2: H17-N1-C2-O3 -169°; N1-C2-C4-C5 60°; C5-N6-C7-C8 -56°; C9-C10-C11-F12 175°, 0.01
3: H17-N1-C2-O3 -6°; N1-C2-C4-C5 60°; C5-N6-C7-C8 41°; C9-C10-C11-F12 33°, 3.40
4: H17-N1-C2-O3 -179°; N1-C2-C4-C5 -155°; C5-N6-C7-C8 -52°; C9-C10-C11-F12 156°, 3.97
5: H17-N1-C2-O3 -161°; N1-C2-C4-C5 34°; C5-N6-C7-C8 43°; C9-C10-C11-F12 90°, 4.64